Geometry, calculated (isolated molecules, Å, at the energy minimum)

31
C11H17N3
C 0.0122 -2.2518 0.1995
H 2.1204 -3.7630 2.1179
H -0.7936 3.8084 -1.4859
C 0.2570 2.5793 -0.0608
H 0.6314 -0.0860 -1.7619
H 2.2469 2.1945 -0.8857
C -0.2538 3.9241 -0.5443
H -2.5044 -2.0658 1.1774
H 0.9529 2.1740 -2.0667
N 0.7442 -2.4636 1.2861
N 1.6080 -4.4425 0.2626
H -2.6201 -0.3059 1.2203
H 1.9371 -0.1490 -0.5944
H -1.3835 -1.0337 -0.8103
C -1.9288 -1.1448 1.2688
C -0.8802 -1.0430 0.1619
C 1.5086 -3.5596 1.2501
C -0.8305 1.5324 0.1679
N 0.8731 -4.2315 -0.8306
H -1.4927 1.4951 -0.7057
C 1.0121 0.3693 -0.8443
C 0.0946 -3.1600 -0.8629
C 1.2145 1.8875 -1.0466
H -0.9315 4.3766 0.1798
H -0.4846 -3.0222 -1.7662
H 0.4665 0.2090 1.2402
H 0.7807 2.7203 0.8897
H -1.4420 1.7451 1.0445
C -0.0409 0.2300 0.2710
H 0.5683 4.6199 -0.7142
H -1.4419 -1.1432 2.2431

Structure: C[C@@H]1CC[C@H]([C@H](C)c2cnncn2)C1

25
C7H14N2O2
H -2.0905 2.2789 1.2760
O -0.2084 -2.2325 2.9031
H 0.7100 1.0415 -0.8383
C 1.0565 -0.8282 0.1117
H 0.8491 2.5166 1.0467
H 0.2352 -1.1029 -3.0442
C 0.3797 1.7112 1.6337
H 1.7556 -2.4869 -1.0881
H -0.1451 2.1612 2.4744
H -2.4163 1.2285 -0.0997
H 1.1597 1.0683 2.0324
C 0.0553 -1.4131 -2.0169
N -0.5626 0.9373 0.8413
H -1.2960 2.5967 -0.2775
C -1.6449 1.8042 0.4040
C 0.1008 0.3030 -0.2813
H -0.4235 -2.3888 -2.0541
H -1.6073 -0.9179 -0.6961
C 1.3775 -1.4762 -1.2222
C -0.8367 -0.4006 -1.2672
N 0.4322 -1.4878 2.2619
H 2.1540 -0.8907 -1.7142
H -1.3262 0.2978 -1.9417
O 0.3578 -1.8154 0.8881
H 1.9341 -0.5040 0.6681

Structure: CN(C)[C@@H]1CCC[C@@H]1ON=O

27
C9H14NO2P
H -2.2071 -1.0866 -1.2997
C 0.7150 -2.3939 -1.0279
C 0.5772 -0.2987 2.1099
H 1.2184 -0.9883 1.5627
C 1.8076 0.3422 -1.1803
N 1.8966 1.4636 -0.3754
C -1.4796 -1.6311 -1.9037
P -0.9863 -0.0209 1.1875
H 2.7710 1.9259 -0.1838
O 0.5480 2.9740 0.7009
C 0.3228 0.0541 -1.3751
H -1.5777 -1.2840 -2.9346
C 0.6817 1.9477 0.0785
H 0.3176 -0.7691 3.0581
C -0.0854 -1.3959 -1.4037
H 0.3592 -3.4143 -1.0609
H 1.7339 -2.2287 -0.7119
H -1.2470 1.4606 -0.6918
H 1.1199 0.6242 2.3184
C -1.6834 1.3565 2.1761
H -1.7336 -2.6878 -1.8683
O 2.7520 -0.2300 -1.6601
C -0.3720 0.9389 -0.3056
H -0.9761 2.1685 2.3327
H -2.5712 1.7469 1.6795
H 0.0915 0.4807 -2.3585
H -1.9930 0.9456 3.1372

Structure: C=C(C)[C@@H]1C(=O)NC(=O)[C@@H]1P(C)C

27
C9H14NO2P
C -3.2737 -0.4053 0.1534
H -3.1185 -1.2062 -0.5675
C 1.8596 2.6740 0.6010
H -0.8344 0.9718 -0.8266
O 2.7781 -1.1621 0.5209
H -0.3872 -1.7740 2.1800
H 1.6031 2.6882 1.6509
H 2.3416 3.5502 0.1904
H -3.5803 0.4970 -0.3742
H -2.0988 -2.0167 2.4968
C 0.8981 0.4088 0.4174
C -0.3231 -1.0910 -1.0454
C 1.9559 1.5510 -1.6178
C 1.6824 -0.8664 0.1194
N 0.9120 -1.6369 -0.7315
H 1.2342 -2.5081 -1.1219
H 2.6962 0.7689 -1.7963
H 1.0868 1.3222 -2.2380
H -1.4295 -2.4927 0.9275
O -1.1004 -1.5741 -1.8331
H 2.3731 2.4970 -1.9536
C -1.3776 -1.7499 1.7249
H -4.0729 -0.6782 0.8424
C 1.5953 1.6142 -0.1632
H 0.8466 0.5228 1.5014
C -0.4922 0.1477 -0.2006
P -1.7743 -0.0521 1.1434

Structure: C=C(C)[C@@H]1C(=O)NC(=O)[C@H]1P(C)C

27
C13H14
H 1.5438 2.6034 -0.3294
C -0.8251 -1.1641 -2.0959
H 2.7444 1.6870 2.3831
H -0.1254 -0.5997 -2.7130
C 2.1309 1.5139 1.5123
H 1.9205 3.6840 1.0880
H -0.9212 -3.1246 -1.1939
C -2.3378 -0.5669 -0.1757
C -1.1111 -0.4165 -0.8235
C 1.6420 2.7006 0.7416
C -0.2413 -2.5635 -1.8370
H 3.1315 -2.4163 -0.2546
C -1.5955 0.8934 1.5905
H -3.1043 -1.1920 -0.6164
H 0.3658 2.3818 2.5104
H 0.8110 0.5029 -0.7565
H -3.5313 -0.0262 1.5216
C 1.0794 -2.5180 -1.2127
H 2.3544 0.6112 0.9622
C -0.1399 0.3973 -0.2487
H -1.7858 1.4009 2.5273
C -0.3625 1.0582 0.9612
C -2.5778 0.0878 1.0250
C 0.6767 1.9104 1.5885
H -1.7464 -1.2824 -2.6674
C 2.1720 -2.4561 -0.7069
H -0.1669 -3.1064 -2.7802

Structure: C#CCCc1cccc(C2CC2)c1

34
C18H13N3
H -5.1361 -1.1337 -1.2992
H -0.4639 2.4647 0.7021
H -4.7367 -0.6753 -3.6965
H 4.2362 -2.6339 -1.3837
H -3.8678 -1.3606 2.8531
H 0.3284 3.2486 2.0713
N 4.7461 -0.8581 1.2706
C -3.6512 -1.1501 1.8351
C 3.5885 -0.1401 1.3145
H -1.0305 -0.2342 0.8851
H -0.7098 1.8561 2.3337
H 4.2444 0.9017 3.0787
H 2.0570 -1.3965 -1.4288
C 2.7912 -1.2236 -0.6558
C 2.5580 -0.2891 0.3636
C -3.1376 -0.6431 -0.7035
C 3.4390 0.7954 2.3673
C 0.0279 2.2883 1.6561
C -4.1652 -0.8055 -1.6403
N 0.3928 0.2943 -0.5217
C -0.7836 -0.0461 -0.1612
C 2.2964 1.5385 2.4399
C -1.8687 -0.2182 -1.1331
C -3.9363 -0.5475 -2.9819
C -3.4047 -0.9157 0.6767
C 1.2301 1.3969 1.5067
C 1.3597 0.4765 0.4856
C -1.6550 0.0393 -2.4894
H -0.6734 0.3699 -2.7973
N 4.9387 -1.7228 0.3167
H -2.5013 0.0791 -4.4546
H 2.1817 2.2691 3.2303
C 3.9836 -1.9005 -0.6321
C -2.6781 -0.1237 -3.4081

Structure: C#Cc1ccccc1/C=N/c1c(C)ccc2nnccc12